Reaction thermochemistry (computed, gas phase, 298.15 K, from a machine-learned potential, ±3 kJ/mol):

reaction: type, heat of reaction (kJ/mol)
O=P(O)(O)Oc1cccc(C2CCC2)c1 + nitric acid (O[N+](=O)[O-]) ⇌ O=[N+]([O-])c1ccc(C2CCC2)cc1OP(=O)(O)O + water (O): nitration of the aromatic ring with nitric acid, -122.2
O=P(O)(O)Oc1cccc(C2CCC2)c1 + chlorine (ClCl) ⇌ O=P(O)(O)Oc1cccc(C2CCC2)c1Cl + hydrogen chloride (Cl): chlorination of the aromatic ring, -117.3
O=P(O)(O)Oc1cccc(C2CCC2)c1 + chlorine (ClCl) ⇌ O=P(O)(O)Oc1cccc(C2CCC2Cl)c1 + hydrogen chloride (Cl): chlorination of a saturated carbon, -135.6
O=P(O)(O)Oc1cccc(C2CCC2)c1 + water (O) ⇌ phosphoric acid (O=P(O)(O)O) + Oc1cccc(C2CCC2)c1: hydrolysis of the phosphate, -3.0
O=P(O)(O)Oc1cccc(C2CCC2)c1 + hydrogen ([H][H]) ⇌ CCCCc1cccc(OP(=O)(O)O)c1: opening of the four-membered ring with hydrogen, -143.2
O=P(O)(O)Oc1cccc(C2CCC2)c1 + hydrogen ([H][H]) ⇌ CCC(C)c1cccc(OP(=O)(O)O)c1: opening of the four-membered ring with hydrogen, -149.0
O=P(O)(O)Oc1cccc(C2CCC2)c1 + nitric acid (O[N+](=O)[O-]) ⇌ O=[N+]([O-])c1cc(OP(=O)(O)O)cc(C2CCC2)c1 + water (O): nitration of the aromatic ring with nitric acid, -126.4
O=P(O)(O)Oc1cccc(C2CCC2)c1 + chlorine (ClCl) ⇌ O=P(O)(O)Oc1cccc(C2CC(Cl)C2)c1 + hydrogen chloride (Cl): chlorination of a saturated carbon, -134.8
O=P(O)(O)Oc1cccc(CF)c1 + chlorine (ClCl) ⇌ O=P(O)(O)Oc1cccc(CF)c1Cl + hydrogen chloride (Cl): chlorination of the aromatic ring, -113.6
O=P(O)(O)Oc1cccc(CF)c1 + nitric acid (O[N+](=O)[O-]) ⇌ O=[N+]([O-])c1c(CF)cccc1OP(=O)(O)O + water (O): nitration of the aromatic ring with nitric acid, -109.8
O=P(O)(O)Oc1cccc(CF)c1 + water (O) ⇌ phosphoric acid (O=P(O)(O)O) + Oc1cccc(CF)c1: hydrolysis of the phosphate, -4.8
O=P(O)(O)Oc1cccc(CF)c1 + chlorine (ClCl) ⇌ O=P(O)(O)Oc1cccc(C(F)Cl)c1 + hydrogen chloride (Cl): chlorination of a saturated carbon, -126.5
O=P(O)(O)Oc1cccc(CF)c1 + methane (C) ⇌ fluoromethane (CF) + Cc1cccc(OP(=O)(O)O)c1: exchange of groups with methane, 15.3
O=P(O)(O)Oc1cccc(CF)c1 + chlorine (ClCl) ⇌ O=P(O)(O)Oc1cc(CF)ccc1Cl + hydrogen chloride (Cl): chlorination of the aromatic ring, -115.1
O=P(O)(O)Oc1cccc(CF)c1 + nitric acid (O[N+](=O)[O-]) ⇌ O=[N+]([O-])c1ccc(OP(=O)(O)O)cc1CF + water (O): nitration of the aromatic ring with nitric acid, -120.6
O=P(O)(O)Oc1cccc(Cc2ccccc2)c1 + methane (C) ⇌ Cc1cccc(OP(=O)(O)O)c1 + toluene (Cc1ccccc1): exchange of groups with methane, 12.0
O=P(O)(O)Oc1cccc(Cc2ccccc2)c1 + chlorine (ClCl) ⇌ O=P(O)(O)Oc1cc(Cc2ccccc2)ccc1Cl + hydrogen chloride (Cl): chlorination of the aromatic ring, -113.0
O=P(O)(O)Oc1cccc(Cc2ccccc2)c1 + nitric acid (O[N+](=O)[O-]) ⇌ O=[N+]([O-])c1cccc(Cc2cccc(OP(=O)(O)O)c2)c1 + water (O): nitration of the aromatic ring with nitric acid, -126.8
O=P(O)(O)Oc1cccc(Cc2ccccc2)c1 + chlorine (ClCl) ⇌ O=P(O)(O)Oc1cccc(Cc2ccccc2Cl)c1 + hydrogen chloride (Cl): chlorination of the aromatic ring, -124.5
O=P(O)(O)Oc1cccc(Cc2ccccc2)c1 + water (O) ⇌ phosphoric acid (O=P(O)(O)O) + Oc1cccc(Cc2ccccc2)c1: hydrolysis of the phosphate, -2.8
O=P(O)(O)Oc1cccc(Cc2ccccc2)c1 + chlorine (ClCl) ⇌ O=P(O)(O)Oc1cccc(C(Cl)c2ccccc2)c1 + hydrogen chloride (Cl): chlorination of a saturated carbon, -115.7
O=P(O)(O)Oc1cccc(Cc2ccccc2)c1 + nitric acid (O[N+](=O)[O-]) ⇌ O=[N+]([O-])c1cc(Cc2ccccc2)cc(OP(=O)(O)O)c1 + water (O): nitration of the aromatic ring with nitric acid, -124.5
O=P(O)(O)Oc1cccc(S)c1 + chlorine (ClCl) ⇌ O=P(O)(O)Oc1ccc(Cl)c(S)c1 + hydrogen chloride (Cl): chlorination of the aromatic ring, -119.4
O=P(O)(O)Oc1cccc(S)c1 + water (O) ⇌ phosphoric acid (O=P(O)(O)O) + Oc1cccc(S)c1: hydrolysis of the phosphate, -4.2
O=P(O)(O)Oc1cccc(S)c1 + nitric acid (O[N+](=O)[O-]) ⇌ O=[N+]([O-])c1ccc(OP(=O)(O)O)cc1S + water (O): nitration of the aromatic ring with nitric acid, -111.2
O=P(O)(O)Oc1cccc(S)c1 + chlorine (ClCl) ⇌ O=P(O)(O)Oc1cc(S)cc(Cl)c1 + hydrogen chloride (Cl): chlorination of the aromatic ring, -119.4
O=P(O)(O)Oc1cccc(S)c1 + nitric acid (O[N+](=O)[O-]) ⇌ O=[N+]([O-])c1c(S)cccc1OP(=O)(O)O + water (O): nitration of the aromatic ring with nitric acid, -109.1
O=[N+]([O-])c1cccc(OP(=O)(O)O)c1 + chlorine (ClCl) ⇌ O=[N+]([O-])c1cc(OP(=O)(O)O)ccc1Cl + hydrogen chloride (Cl): chlorination of the aromatic ring, -90.6
O=[N+]([O-])c1cccc(OP(=O)(O)O)c1 + nitric acid (O[N+](=O)[O-]) ⇌ O=[N+]([O-])c1cc(OP(=O)(O)O)cc([N+](=O)[O-])c1 + water (O): nitration of the aromatic ring with nitric acid, -109.4
O=[N+]([O-])c1cccc(OP(=O)(O)O)c1 + 3 hydrogen ([H][H]) ⇌ Nc1cccc(OP(=O)(O)O)c1 + 2 water (O): reduction of the nitro group with hydrogen, -464.2
O=[N+]([O-])c1cccc(OP(=O)(O)O)c1 + water (O) ⇌ phosphoric acid (O=P(O)(O)O) + O=[N+]([O-])c1cccc(O)c1: hydrolysis of the phosphate, -8.2
O=[N+]([O-])c1cccc(OP(=O)(O)O)c1 + nitric acid (O[N+](=O)[O-]) ⇌ O=[N+]([O-])c1ccc(OP(=O)(O)O)cc1[N+](=O)[O-] + water (O): nitration of the aromatic ring with nitric acid, -77.0
O=[N+]([O-])c1cccc(OP(=O)(O)O)c1 + chlorine (ClCl) ⇌ O=[N+]([O-])c1cc(Cl)cc(OP(=O)(O)O)c1 + hydrogen chloride (Cl): chlorination of the aromatic ring, -114.3
C#Cc1cccc(P(C)(C)=O)c1 + hydrogen ([H][H]) ⇌ C=Cc1cccc(P(C)(C)=O)c1: hydrogenation of the C#C bond to C=C, -172.0
C#Cc1cccc(P(C)(C)=O)c1 + chlorine (ClCl) ⇌ C#Cc1cccc(P(C)(=O)CCl)c1 + hydrogen chloride (Cl): chlorination of a saturated carbon, -101.1
C#Cc1cccc(P(C)(C)=O)c1 + chlorine (ClCl) ⇌ C#Cc1cc(P(C)(C)=O)ccc1Cl + hydrogen chloride (Cl): chlorination of the aromatic ring, -117.8
C#Cc1cccc(P(C)(C)=O)c1 + chlorine (ClCl) ⇌ C#Cc1cc(Cl)cc(P(C)(C)=O)c1 + hydrogen chloride (Cl): chlorination of the aromatic ring, -119.3
C#Cc1cccc(P(C)(C)=O)c1 + methane (C) ⇌ acetylene (C#C) + Cc1cccc(P(C)(C)=O)c1: exchange of groups with methane, 32.3
C#Cc1cccc(P(C)(C)=O)c1 + nitric acid (O[N+](=O)[O-]) ⇌ C#Cc1cc(P(C)(C)=O)ccc1[N+](=O)[O-] + water (O): nitration of the aromatic ring with nitric acid, -102.4
C#Cc1cccc(P(C)(C)=O)c1 + nitric acid (O[N+](=O)[O-]) ⇌ C#Cc1cccc(P(C)(C)=O)c1[N+](=O)[O-] + water (O): nitration of the aromatic ring with nitric acid, -99.0
C=C(C)c1cccc(P(C)(C)=O)c1 + nitric acid (O[N+](=O)[O-]) ⇌ C=C(C)c1cc(P(C)(C)=O)ccc1[N+](=O)[O-] + water (O): nitration of the aromatic ring with nitric acid, -106.9
C=C(C)c1cccc(P(C)(C)=O)c1 + methane (C) ⇌ C=Cc1cccc(P(C)(C)=O)c1 + ethane (CC): exchange of groups with methane, 21.1
C=C(C)c1cccc(P(C)(C)=O)c1 + hydrogen bromide (Br) ⇌ CC(C)(Br)c1cccc(P(C)(C)=O)c1: addition of hydrogen bromide to the C=C bond, -66.7
C=C(C)c1cccc(P(C)(C)=O)c1 + chlorine (ClCl) ⇌ C=C(C)c1ccc(Cl)c(P(C)(C)=O)c1 + hydrogen chloride (Cl): chlorination of the aromatic ring, -121.4
C=C(C)c1cccc(P(C)(C)=O)c1 + hydrogen ([H][H]) ⇌ CC(C)c1cccc(P(C)(C)=O)c1: hydrogenation of the C=C bond, -114.0
C=C(C)c1cccc(P(C)(C)=O)c1 + chlorine (ClCl) ⇌ C=C(CCl)c1cccc(P(C)(C)=O)c1 + hydrogen chloride (Cl): chlorination of a saturated carbon, -112.7
C=C(C)c1cccc(P(C)(C)=O)c1 + nitric acid (O[N+](=O)[O-]) ⇌ C=C(C)c1cccc(P(C)(C)=O)c1[N+](=O)[O-] + water (O): nitration of the aromatic ring with nitric acid, -104.0
C=C(C)c1cccc(P(C)(C)=O)c1 + hydrogen chloride (Cl) ⇌ CC(C)(Cl)c1cccc(P(C)(C)=O)c1: addition of hydrogen chloride to the C=C bond, -59.2
C=CCc1cccc(P(C)(C)=O)c1 + methane (C) ⇌ ethylene (C=C) + CCc1cccc(P(C)(C)=O)c1: exchange of groups with methane, 20.7
C=CCc1cccc(P(C)(C)=O)c1 + hydrogen bromide (Br) ⇌ CC(Br)Cc1cccc(P(C)(C)=O)c1: addition of hydrogen bromide to the C=C bond, -84.4
C=CCc1cccc(P(C)(C)=O)c1 + chlorine (ClCl) ⇌ C=CCc1ccc(Cl)c(P(C)(C)=O)c1 + hydrogen chloride (Cl): chlorination of the aromatic ring, -120.8
C=CCc1cccc(P(C)(C)=O)c1 + hydrogen chloride (Cl) ⇌ CC(Cl)Cc1cccc(P(C)(C)=O)c1: addition of hydrogen chloride to the C=C bond, -76.4
C=CCc1cccc(P(C)(C)=O)c1 + hydrogen bromide (Br) ⇌ CP(C)(=O)c1cccc(CCCBr)c1: addition of hydrogen bromide to the C=C bond, -78.8
C=CCc1cccc(P(C)(C)=O)c1 + hydrogen chloride (Cl) ⇌ CP(C)(=O)c1cccc(CCCCl)c1: addition of hydrogen chloride to the C=C bond, -67.6
C=CCc1cccc(P(C)(C)=O)c1 + nitric acid (O[N+](=O)[O-]) ⇌ C=CCc1cccc(P(C)(C)=O)c1[N+](=O)[O-] + water (O): nitration of the aromatic ring with nitric acid, -108.8
C=CCc1cccc(P(C)(C)=O)c1 + nitric acid (O[N+](=O)[O-]) ⇌ C=CCc1ccc([N+](=O)[O-])c(P(C)(C)=O)c1 + water (O): nitration of the aromatic ring with nitric acid, -113.7
CC#Cc1cccc(P(C)(C)=O)c1 + chlorine (ClCl) ⇌ CC#Cc1cc(Cl)cc(P(C)(C)=O)c1 + hydrogen chloride (Cl): chlorination of the aromatic ring, -120.4
CC#Cc1cccc(P(C)(C)=O)c1 + methane (C) ⇌ C#Cc1cccc(P(C)(C)=O)c1 + ethane (CC): exchange of groups with methane, 31.1
CC#Cc1cccc(P(C)(C)=O)c1 + nitric acid (O[N+](=O)[O-]) ⇌ CC#Cc1cc([N+](=O)[O-])cc(P(C)(C)=O)c1 + water (O): nitration of the aromatic ring with nitric acid, -123.4
CC#Cc1cccc(P(C)(C)=O)c1 + hydrogen ([H][H]) ⇌ CC=Cc1cccc(P(C)(C)=O)c1: hydrogenation of the C#C bond to C=C, -164.0
CC#Cc1cccc(P(C)(C)=O)c1 + chlorine (ClCl) ⇌ CP(C)(=O)c1cccc(C#CCCl)c1 + hydrogen chloride (Cl): chlorination of a saturated carbon, -99.5
CC#Cc1cccc(P(C)(C)=O)c1 + chlorine (ClCl) ⇌ CC#Cc1cccc(P(C)(=O)CCl)c1 + hydrogen chloride (Cl): chlorination of a saturated carbon, -101.5
CC#Cc1cccc(P(C)(C)=O)c1 + nitric acid (O[N+](=O)[O-]) ⇌ CC#Cc1ccc([N+](=O)[O-])c(P(C)(C)=O)c1 + water (O): nitration of the aromatic ring with nitric acid, -111.1
CC#Cc1cccc(P(C)(C)=O)c1 + chlorine (ClCl) ⇌ CC#Cc1cc(P(C)(C)=O)ccc1Cl + hydrogen chloride (Cl): chlorination of the aromatic ring, -119.8
CC(=O)Cc1cccc(P(C)(C)=O)c1 + nitric acid (O[N+](=O)[O-]) ⇌ CC(=O)Cc1ccc([N+](=O)[O-])c(P(C)(C)=O)c1 + water (O): nitration of the aromatic ring with nitric acid, -112.5
CC(=O)Cc1cccc(P(C)(C)=O)c1 + hydroxylamine (NO) ⇌ CC(Cc1cccc(P(C)(C)=O)c1)=NO + water (O): oxime formation, -47.5
CC(=O)Cc1cccc(P(C)(C)=O)c1 + methylamine (CN) ⇌ CN=C(C)Cc1cccc(P(C)(C)=O)c1 + water (O): imine formation with methylamine, -3.6
CC(=O)Cc1cccc(P(C)(C)=O)c1 + chlorine (ClCl) ⇌ CC(=O)Cc1cccc(P(C)(=O)CCl)c1 + hydrogen chloride (Cl): chlorination of a saturated carbon, -101.7
CC(=O)Cc1cccc(P(C)(C)=O)c1 + methane (C) ⇌ ethane (CC) + CP(C)(=O)c1cccc(CC=O)c1: exchange of groups with methane, 43.7
CC(=O)Cc1cccc(P(C)(C)=O)c1 + methane (C) ⇌ acetaldehyde (CC=O) + CCc1cccc(P(C)(C)=O)c1: exchange of groups with methane, 38.8
CC(=O)Cc1cccc(P(C)(C)=O)c1 + chlorine (ClCl) ⇌ CC(=O)Cc1cc(P(C)(C)=O)ccc1Cl + hydrogen chloride (Cl): chlorination of the aromatic ring, -123.2
CC(=O)Cc1cccc(P(C)(C)=O)c1 + nitric acid (O[N+](=O)[O-]) ⇌ CC(=O)Cc1cc(P(C)(C)=O)ccc1[N+](=O)[O-] + water (O): nitration of the aromatic ring with nitric acid, -119.7
CC(=O)Nc1cccc(P(C)(C)=O)c1 + chlorine (ClCl) ⇌ CP(C)(=O)c1cccc(NC(=O)CCl)c1 + hydrogen chloride (Cl): chlorination of a saturated carbon, -111.7
CC(=O)Nc1cccc(P(C)(C)=O)c1 + chlorine (ClCl) ⇌ CC(=O)Nc1ccc(Cl)c(P(C)(C)=O)c1 + hydrogen chloride (Cl): chlorination of the aromatic ring, -120.6
CC(=O)Nc1cccc(P(C)(C)=O)c1 + chlorine (ClCl) ⇌ CC(=O)Nc1cc(P(C)(C)=O)ccc1Cl + hydrogen chloride (Cl): chlorination of the aromatic ring, -126.3
CC(=O)Nc1cccc(P(C)(C)=O)c1 + nitric acid (O[N+](=O)[O-]) ⇌ CC(=O)Nc1cc(P(C)(C)=O)ccc1[N+](=O)[O-] + water (O): nitration of the aromatic ring with nitric acid, -123.5
CC(=O)Nc1cccc(P(C)(C)=O)c1 + methane (C) ⇌ ethane (CC) + CP(C)(=O)c1cccc(NC=O)c1: exchange of groups with methane, 36.7
CC(=O)Nc1cccc(P(C)(C)=O)c1 + nitric acid (O[N+](=O)[O-]) ⇌ CC(=O)Nc1cccc(P(C)(C)=O)c1[N+](=O)[O-] + water (O): nitration of the aromatic ring with nitric acid, -103.8
CC(=O)Nc1cccc(P(C)(C)=O)c1 + chlorine (ClCl) ⇌ CC(=O)Nc1cccc(P(C)(=O)CCl)c1 + hydrogen chloride (Cl): chlorination of a saturated carbon, -100.9
CC(=O)Nc1cccc(P(C)(C)=O)c1 + water (O) ⇌ acetic acid (CC(=O)O) + CP(C)(=O)c1cccc(N)c1: hydrolysis of the C(=O)-N bond, 6.7
CC(=O)c1cccc(P(C)(C)=O)c1 + methanol (CO) ⇌ COC(C)(O)c1cccc(P(C)(C)=O)c1: addition of methanol to the carbonyl group, -30.1
CC(=O)c1cccc(P(C)(C)=O)c1 + water (O) ⇌ CC(O)(O)c1cccc(P(C)(C)=O)c1: hydration of the carbonyl group, -13.3
CC(=O)c1cccc(P(C)(C)=O)c1 + chlorine (ClCl) ⇌ CP(C)(=O)c1cccc(C(=O)CCl)c1 + hydrogen chloride (Cl): chlorination of a saturated carbon, -99.9
CC(=O)c1cccc(P(C)(C)=O)c1 + hydrogen ([H][H]) ⇌ CC(O)c1cccc(P(C)(C)=O)c1: hydrogenation of the C=O bond, -51.0
CC(=O)c1cccc(P(C)(C)=O)c1 + chlorine (ClCl) ⇌ CC(=O)c1ccc(Cl)c(P(C)(C)=O)c1 + hydrogen chloride (Cl): chlorination of the aromatic ring, -121.0
CC(=O)c1cccc(P(C)(C)=O)c1 + chlorine (ClCl) ⇌ CC(=O)c1cc(Cl)cc(P(C)(C)=O)c1 + hydrogen chloride (Cl): chlorination of the aromatic ring, -120.1
CC(=O)c1cccc(P(C)(C)=O)c1 + hydroxylamine (NO) ⇌ CC(=NO)c1cccc(P(C)(C)=O)c1 + water (O): oxime formation, -41.9
CC(=O)c1cccc(P(C)(C)=O)c1 + nitric acid (O[N+](=O)[O-]) ⇌ CC(=O)c1cc([N+](=O)[O-])cc(P(C)(C)=O)c1 + water (O): nitration of the aromatic ring with nitric acid, -120.7